## Reaction thermochemistry, computed (isolated molecules, 298.15 K, machine-learned potential, ±3 kJ/mol)

{"reaction": "Nc1cnc(N)nc1 + ClCl (chlorine) → Nc1ncc(N)c(Cl)n1 + Cl (hydrogen chloride)", "type": "chlorination of the aromatic ring", "delta_h_kj_per_mol": -136, "delta_g_kj_per_mol": -133}
{"reaction": "Nc1cnc(S)nc1 + O[N+](=O)[O-] (nitric acid) → Nc1cnc(S)nc1[N+](=O)[O-] + O (water)", "type": "nitration of the aromatic ring with nitric acid", "delta_h_kj_per_mol": -121, "delta_g_kj_per_mol": -114}
{"reaction": "Nc1cnc([N+](=O)[O-])nc1 + O[N+](=O)[O-] (nitric acid) → Nc1cnc([N+](=O)[O-])nc1[N+](=O)[O-] + O (water)", "type": "nitration of the aromatic ring with nitric acid", "delta_h_kj_per_mol": -112, "delta_g_kj_per_mol": -107}
{"reaction": "Nc1cncnc1 + ClCl (chlorine) → Nc1cncnc1Cl + Cl (hydrogen chloride)", "type": "chlorination of the aromatic ring", "delta_h_kj_per_mol": -135, "delta_g_kj_per_mol": -132}
{"reaction": "Nc1ncc(-c2ccccc2)cn1 + O[N+](=O)[O-] (nitric acid) → Nc1ncc(-c2cccc([N+](=O)[O-])c2)cn1 + O (water)", "type": "nitration of the aromatic ring with nitric acid", "delta_h_kj_per_mol": -126, "delta_g_kj_per_mol": -122}
{"reaction": "Nc1ncc(C(=O)O)cn1 + CN (methylamine) → CNC(=O)c1cnc(N)nc1 + O (water)", "type": "condensation of the acid with methylamine", "delta_h_kj_per_mol": -21, "delta_g_kj_per_mol": -18}
{"reaction": "Nc1ncc(C=O)cn1 + C#N (hydrogen cyanide) → N#CC(O)c1cnc(N)nc1", "type": "addition of hydrogen cyanide to the carbonyl group", "delta_h_kj_per_mol": -30, "delta_g_kj_per_mol": 16}
{"reaction": "Nc1ncc(CO)cn1 + ClCl (chlorine) → Nc1ncc(CO)c(Cl)n1 + Cl (hydrogen chloride)", "type": "chlorination of the aromatic ring", "delta_h_kj_per_mol": -131, "delta_g_kj_per_mol": -128}